## Deprotonation enthalpies of C#CCOS(=O)(=O)OC, calculated (gas phase, 298.15 K, ±2 kJ/mol)

ion formed: atom | deprotonation enthalpy (kJ/mol)
- [C-]#CCOS(=O)(=O)OC: C | 1501